# Bond strengths of C=NCc1ccc(F)cc1, calculated (gas phase, 298.15 K, from a machine-learned potential, ±2 kJ/mol)

| bond | radicals formed | bond dissociation enthalpy (kJ/mol) |
| --- | --- | --- |
| C-N | C=[N] + [CH2]c1ccc(F)cc1 | 254 |
| C-C | [CH2]N=C + Fc1cc[c]cc1 | 379 |
| C-F | C=NCc1cc[c]cc1 + [F] | 530 |
| C-H | [CH]=NCc1ccc(F)cc1 + [H] | 408 |
| C-H | C=N[CH]c1ccc(F)cc1 + [H] | 322 |
| C-H | C=NCc1[c]cc(F)cc1 + [H] | 472 |
| C-H | C=NCc1c[c]c(F)cc1 + [H] | 481 |